Geometry, calculated (gas phase, Å, at the energy minimum)

53
C14H30N3O3PS2
C -0.433 1.390 -2.598
N -0.018 -0.028 -0.036
C -1.485 -0.982 1.910
H 2.471 0.642 2.749
C 1.350 0.422 0.205
C 1.169 1.384 1.429
H 2.622 0.674 -2.863
H -2.868 0.409 2.863
H -1.488 -0.056 3.854
H -1.591 0.931 0.956
C -0.870 -1.398 -2.394
H 0.303 -1.627 2.922
H -4.697 -1.148 -0.093
H -2.946 -1.386 -3.024
O 1.292 3.791 1.570
C 3.149 1.874 -0.599
H -1.850 -0.655 -4.194
C -3.994 -0.665 0.583
S 2.441 -0.989 0.887
C 2.398 0.118 -1.954
H -0.262 2.327 -2.077
C -2.215 -0.422 3.130
C -0.807 0.208 1.199
H 2.514 -2.534 -0.970
H -1.044 -2.783 2.983
H 0.459 1.102 -3.146
C 1.888 -2.393 -0.093
H -4.499 -0.461 1.524
O 0.089 0.787 2.131
H 1.942 -3.276 0.540
C 0.647 2.763 0.983
S -2.647 -1.842 0.796
C -1.955 -1.463 -3.470
H 0.855 -2.230 -0.392
H 3.520 2.285 -1.536
H 2.181 2.254 2.938
H -3.641 0.252 0.118
N 2.309 1.514 2.263
H 3.296 -0.431 -1.648
O -0.301 2.924 0.264
H -0.098 -2.603 1.508
H -1.002 -2.223 -1.694
H 1.613 -0.597 -2.168
H 3.943 1.279 -0.133
N 1.977 1.061 -0.926
H -2.816 -1.204 3.591
H 0.113 -1.494 -2.857
H 0.825 4.589 1.289
H 2.910 2.697 0.063
C -0.514 -2.067 2.356
H -1.250 1.537 -3.309
P -1.081 0.148 -1.414
H -1.901 -2.404 -4.016

Structure: CC[P@](C)N1[C@@H](C(C)(C)SC)O[C@](N)(C(=O)O)[C@]1(SC)N(C)C

41
C11H20F2NO5PS
H 1.458 -0.054 0.534
C -0.493 0.794 1.071
C 1.954 3.748 -2.365
C -4.303 -3.605 1.025
H 3.644 0.632 0.119
O 0.118 -1.168 -1.266
H -0.553 -2.769 -2.285
O -1.991 -3.640 -0.188
H 4.698 1.930 0.696
C 0.127 2.135 1.465
H -4.502 -4.637 0.744
C 2.851 2.793 -1.587
O -0.603 -0.096 2.156
C 0.361 0.154 -1.291
C 0.708 0.619 0.102
O 0.266 0.840 -2.272
H -1.227 -1.214 -2.845
H 0.911 3.463 -2.245
H -0.525 3.005 1.486
H 3.903 3.070 -1.698
C -0.835 -1.439 1.811
H 0.443 -1.640 -3.260
F -3.036 -1.490 2.699
C -0.334 -1.732 -2.505
C 3.687 1.524 0.746
H 2.742 1.774 -1.965
H 0.663 2.043 2.413
S -2.549 -3.486 1.121
P 2.508 2.832 0.213
H -0.292 -1.737 0.913
H 3.494 1.244 1.782
H -1.434 0.898 0.535
H -4.727 -3.382 1.999
H -4.660 -2.924 0.259
H 2.190 3.720 -3.428
H -0.513 -2.051 2.651
C -2.307 -1.728 1.590
N 0.992 2.046 0.269
O -2.073 -4.268 2.218
H 2.079 4.773 -2.015
F -2.839 -0.974 0.599

Structure: CC[P@](C)N1C[C@H](OCC(F)(F)S(C)(=O)=O)[C@H]1C(=O)OC

41
C11H20F2NO5PS
C 0.568 -0.770 1.274
H 0.600 2.126 1.930
H 0.744 2.537 -1.947
N -0.314 -1.524 -0.998
H 3.244 -2.469 1.709
H 3.018 -0.764 2.193
H -0.187 3.537 2.701
S 0.511 4.075 0.594
P -1.189 -2.929 -1.353
C 1.917 3.438 -0.438
H 2.424 1.945 -1.851
H 0.400 -4.290 -0.135
O 1.547 -1.631 1.017
O 1.143 1.199 -0.407
C 1.545 2.235 -1.271
O 0.468 -0.138 2.299
C -3.537 -1.416 -1.511
C -0.643 -4.020 0.012
H -4.540 -1.205 -1.143
H 2.072 -2.035 2.987
H 1.594 3.478 2.583
C -0.415 -0.608 0.134
H -1.246 -4.929 0.000
O -0.683 3.664 -0.088
H -2.835 -2.291 0.346
H -3.463 -3.458 -0.801
H -0.619 -0.326 -2.781
H -0.752 -3.542 0.987
F 2.286 4.440 -1.251
H -1.406 -0.510 0.583
C 0.073 -0.474 -1.951
H -3.610 -1.675 -2.567
C 2.534 -1.726 2.053
H -2.960 -0.493 -1.438
C -2.878 -2.539 -0.719
O 0.773 5.459 0.831
C -0.046 0.561 -0.811
H 1.089 -0.588 -2.335
H -0.839 1.297 -0.934
C 0.660 3.196 2.108
F 2.949 3.165 0.387

Structure: CC[P@](C)N1C[C@H](OCC(F)(F)S(C)(=O)=O)[C@@H]1C(=O)OC

41
C11H20F2NO5PS
C 0.839 1.269 -0.230
O 0.264 2.452 -0.401
N -1.551 0.453 0.138
C -3.642 2.931 0.121
C -0.136 0.135 -0.057
H 5.383 -1.159 -0.944
C -0.143 -0.544 1.340
C -1.670 -0.512 1.256
F 1.911 -4.054 0.564
O 0.386 -1.833 1.451
H -2.053 -1.492 0.959
H 3.919 -1.511 -1.911
H -4.863 1.486 -0.939
H 1.790 3.382 -1.458
H -4.257 0.906 0.605
O 2.038 1.095 -0.198
S 4.081 -2.743 0.082
H 2.219 -0.872 1.249
C -3.995 1.502 -0.275
C 2.249 -2.783 0.307
H 3.807 -0.455 -0.466
H -3.433 3.536 -0.760
H -3.874 -1.348 -0.495
C 1.798 -1.864 1.423
H 0.261 0.116 2.112
H -4.134 -0.905 -2.189
H -4.458 3.400 0.670
H 0.072 -0.605 -0.836
C 1.176 3.545 -0.577
P -2.622 0.680 -1.172
H 2.191 -2.259 2.358
O 4.625 -2.499 1.384
O 4.449 -3.900 -0.667
C -3.388 -0.976 -1.398
C 4.306 -1.309 -0.918
H -2.633 -1.694 -1.718
F 1.688 -2.439 -0.876
H -2.752 2.943 0.750
H -2.213 -0.142 2.123
H 0.551 4.421 -0.700
H 1.816 3.644 0.295

Structure: CC[P@](C)N1C[C@@H](OCC(F)(F)S(C)(=O)=O)[C@@H]1C(=O)OC

44
C12H20N11P
N -0.103 0.940 0.438
H 3.708 -0.083 1.652
H 0.142 5.038 -3.646
C 1.365 0.826 0.452
N 0.694 3.520 -1.822
C -0.464 1.913 -0.488
H -1.555 4.901 -3.608
N -1.706 3.236 -1.846
H 1.388 -0.466 -1.267
H -2.505 -0.138 -0.807
H 0.455 -3.664 1.770
H -3.211 0.250 2.311
H 2.954 -0.300 -0.485
N 0.018 -4.863 -1.352
N 1.778 2.030 -0.294
H -3.836 -1.549 0.797
H -1.269 -1.392 -0.884
C 0.496 -3.728 0.693
N 1.605 -1.605 0.465
C 1.061 -2.716 -0.092
H -2.562 -2.768 0.802
N -1.644 2.221 -0.924
H -2.005 1.479 2.686
N 0.564 -3.880 -2.025
C 1.882 -0.410 -0.299
H -0.482 -5.626 0.488
N -0.685 4.861 -3.106
H 2.697 2.085 -0.702
H 3.731 1.687 1.519
H 3.454 0.906 3.079
C -2.024 -0.935 -0.240
H -2.855 1.524 1.118
N 1.085 -2.816 -1.429
H 1.354 1.546 2.315
C 3.252 0.836 2.014
C 0.711 2.569 -0.942
C -3.036 -1.989 0.203
P -1.137 -0.226 1.206
C -0.014 -4.787 -0.005
H 1.402 -1.439 1.440
C -2.429 0.878 1.882
N 1.807 0.787 1.821
H -3.493 -2.466 -0.662
C -0.585 3.813 -2.226

Structure: CC[P@](C)N1c2nnc(N)nc2N[C@@]1(CNc1ccnnn1)NC

34
C11H13BrFN4O2PS
H 2.458 2.419 -2.727
N -2.042 0.048 -0.848
C 0.572 -2.539 3.522
P -0.142 -0.889 1.382
H 1.421 0.693 2.445
O 1.721 2.445 -2.109
C 0.962 1.341 -2.287
H -3.343 2.615 -0.469
H 1.586 -2.147 3.576
N -1.303 0.393 1.405
H 0.319 -2.934 4.505
F 2.359 0.552 -4.012
C -0.086 2.751 0.270
N 0.440 3.506 0.979
S -3.225 1.976 0.700
H 2.240 -0.739 1.780
H 0.571 -3.370 2.817
C 1.256 0.368 -3.241
H 1.639 -1.398 -4.818
C -0.423 -1.462 3.102
H 1.700 0.542 0.701
C 1.451 -0.007 1.608
C -0.949 -0.015 -1.705
C -0.158 1.113 -1.515
C 0.497 -0.774 -3.444
N -0.763 1.888 -0.497
H -0.379 -0.610 3.787
H -2.432 -0.826 -0.528
O 0.837 -1.693 -4.376
C -0.640 -0.968 -2.655
H -1.442 -1.852 3.133
C -1.771 1.006 0.201
H -1.226 1.062 2.163
Br -1.704 -2.496 -2.844

Structure: CC[P@](C)N[C@]1(S)Nc2c(Br)c(O)c(F)c(O)c2N1C#N